Reaction enthalpies from bond strengths (computed, isolated molecules, 298.15 K, bond dissociation enthalpies in kcal/mol, ±0.5 kcal/mol)

CCCCO[N+](=O)[O-] + hydrogen peroxide, OO → 1-propanol, CCCO + O=[N+]([O-])OCO: ΔH -53.8 kcal/mol
  broken: C-C in CCCCO[N+](=O)[O-] 90.5, O-O in hydrogen peroxide, OO 50.1
  formed: C-O in 1-propanol, CCCO 94.0, C-O in O=[N+]([O-])OCO 100.4